Vibrations, computed (gas phase, harmonic)

CO[C@H]1CC[C@](C#N)(C(F)(F)F)CN1CCO, C10H15F3N2O2:

Harmonic vibrations (cm^-1): 43, 52, 66, 69, 74, 126, 129, 137, 170, 175, 209, 248, 257, 304, 316, 332, 359, 378, 405, 422, 440, 454, 486, 502, 543, 564, 575, 603, 654, 714, 746, 804, 878, 888, 913, 968, 978, 987, 1020, 1044, 1075, 1094, 1108, 1132, 1147, 1173, 1182, 1187, 1211, 1221, 1232, 1237, 1253, 1265, 1290, 1303, 1326, 1339, 1356, 1378, 1380, 1384, 1409, 1418, 1430, 1436, 1477, 1492, 1499, 1502, 1511, 1513, 1521, 1527, 2296, 2945, 2960, 2962, 3007, 3038, 3059, 3065, 3103, 3112, 3116, 3118, 3124, 3139, 3152, 3785
Zero-point energy: 676 kJ/mol
Entropy at 298.15 K (vibrations below 60 cm^-1 counted as 60): 551.2 J/(mol K)
Rotational constants (GHz): 0.721, 0.336, 0.298

CO[C@H]1CC[C@@](C#N)(C(F)(F)F)CN1CCO, C10H15F3N2O2:

Harmonic vibrations (cm^-1): 44, 49, 51, 66, 79, 121, 122, 139, 150, 192, 208, 238, 242, 280, 318, 339, 370, 386, 400, 416, 438, 449, 463, 503, 558, 571, 589, 622, 672, 709, 742, 823, 885, 892, 908, 938, 975, 990, 1025, 1046, 1074, 1104, 1109, 1128, 1136, 1157, 1181, 1186, 1204, 1222, 1227, 1233, 1254, 1259, 1278, 1316, 1341, 1343, 1362, 1380, 1384, 1391, 1401, 1408, 1435, 1438, 1479, 1489, 1494, 1496, 1508, 1512, 1518, 1524, 2296, 2999, 3004, 3007, 3020, 3021, 3061, 3066, 3070, 3092, 3104, 3110, 3118, 3127, 3142, 3787
Zero-point energy: 676 kJ/mol
Entropy at 298.15 K (vibrations below 60 cm^-1 counted as 60): 553.9 J/(mol K)
Rotational constants (GHz): 0.586, 0.379, 0.297

C1CC[C@H]2NC[C@H]3CCCC[C@H]3C[C@H]2NC1, C14H26N2:

Harmonic vibrations (cm^-1): 31, 74, 106, 171, 172, 211, 240, 265, 283, 300, 321, 326, 342, 363, 374, 434, 443, 469, 507, 536, 551, 587, 611, 640, 716, 729, 773, 798, 833, 841, 861, 877, 889, 916, 926, 934, 954, 970, 987, 1001, 1017, 1029, 1062, 1066, 1087, 1091, 1098, 1108, 1124, 1134, 1147, 1160, 1172, 1187, 1197, 1210, 1235, 1250, 1254, 1265, 1285, 1291, 1295, 1309, 1322, 1334, 1344, 1350, 1355, 1366, 1370, 1375, 1385, 1386, 1388, 1394, 1396, 1404, 1408, 1418, 1422, 1427, 1478, 1479, 1486, 1488, 1489, 1492, 1494, 1496, 1498, 1507, 1515, 1517, 2908, 2927, 2936, 2941, 2977, 3010, 3013, 3014, 3014, 3018, 3018, 3026, 3027, 3030, 3061, 3062, 3065, 3066, 3068, 3071, 3076, 3081, 3084, 3101, 3536, 3550
Zero-point energy: 1034 kJ/mol
Entropy at 298.15 K (vibrations below 60 cm^-1 counted as 60): 482.6 J/(mol K)
Rotational constants (GHz): 1.290, 0.295, 0.266